Conformers (computed, isolated molecules, atoms numbered as in the SMILES, hydrogens last, ±0.4 kJ/mol):

O[C@H](Br)/C=C\CF

conformer: shape, energy above the lowest (kJ/mol)
1: H8-O1-C2-Br3 69°; O1-C2-C4-C5 3°; C4-C5-C6-F7 60°, 0.00
2: H8-O1-C2-Br3 -60°; O1-C2-C4-C5 11°; C4-C5-C6-F7 176°, 2.26
3: H8-O1-C2-Br3 -63°; O1-C2-C4-C5 -141°; C4-C5-C6-F7 6°, 2.83
4: H8-O1-C2-Br3 -61°; O1-C2-C4-C5 -144°; C4-C5-C6-F7 -140°, 4.85
5: H8-O1-C2-Br3 -171°; O1-C2-C4-C5 -100°; C4-C5-C6-F7 50°, 17.32

O=C(O)[C@H](O)Nc1ccncc1

1: O1-C2-O3-H13 -173°; O1-C2-C4-O5 156°; C2-C4-O5-H15 -90°; C2-C4-N6-C7 -154°; C4-N6-C7-C8 -23°; hydrogen bond O3-H···O5 2.01 Å, 0.00
2: O1-C2-O3-H13 -1°; O1-C2-C4-O5 120°; C2-C4-O5-H15 -82°; C2-C4-N6-C7 -154°; C4-N6-C7-C8 -21°, 2.66
3: O1-C2-O3-H13 0°; O1-C2-C4-O5 61°; C2-C4-O5-H15 -54°; C2-C4-N6-C7 -173°; C4-N6-C7-C8 9°, 3.74
4: O1-C2-O3-H13 -1°; O1-C2-C4-O5 9°; C2-C4-O5-H15 -31°; C2-C4-N6-C7 -162°; C4-N6-C7-C8 -22°, 6.42
5: O1-C2-O3-H13 172°; O1-C2-C4-O5 -18°; C2-C4-O5-H15 14°; C2-C4-N6-C7 72°; C4-N6-C7-C8 -21°; hydrogen bond O5-H···O1 2.09 Å, 6.99

C=C[C@@H](C[C@@H](C=C)OC(C)=O)[Si](C)(C)C

1: C1-C2-C3-C4 129°; C2-C3-C4-C5 -63°; C3-C4-C5-C6 177°; C4-C5-C6-C7 -128°; C4-C5-O8-C9 154°, 0.00
2: C1-C2-C3-C4 -20°; C2-C3-C4-C5 -160°; C3-C4-C5-C6 74°; C4-C5-C6-C7 -116°; C4-C5-O8-C9 82°, 1.76
3: C1-C2-C3-C4 -21°; C2-C3-C4-C5 -67°; C3-C4-C5-C6 177°; C4-C5-C6-C7 -4°; C4-C5-O8-C9 155°, 4.70
4: C1-C2-C3-C4 -28°; C2-C3-C4-C5 -86°; C3-C4-C5-C6 -67°; C4-C5-C6-C7 -108°; C4-C5-O8-C9 79°, 7.45
5: C1-C2-C3-C4 142°; C2-C3-C4-C5 -71°; C3-C4-C5-C6 78°; C4-C5-C6-C7 -121°; C4-C5-O8-C9 82°, 8.27

CCOC1(CC(=O)[C@]23CC[C@H]([Si](C)(C)C)N[C@H]2CNCN3)CC1

1: C1-C2-O3-C4 -161°; C2-O3-C4-C5 113°; O3-C4-C5-C6 -65°; C4-C5-C6-O7 -26°; C5-C6-C8-C9 -79°; C6 on C8 equatorial; N21 on C8 axial; Si12 on C11 axial; C18 on C17 equatorial; C6 on C8 axial; C9 on C8 equatorial; N16 on C17 axial, 0.00
2: C1-C2-O3-C4 -177°; C2-O3-C4-C5 -70°; O3-C4-C5-C6 -72°; C4-C5-C6-O7 -83°; C5-C6-C8-C9 -96°, 4.86
3: C1-C2-O3-C4 -179°; C2-O3-C4-C5 -78°; O3-C4-C5-C6 -76°; C4-C5-C6-O7 -73°; C5-C6-C8-C9 65°, 11.80
4: C1-C2-O3-C4 -81°; C2-O3-C4-C5 146°; O3-C4-C5-C6 -67°; C4-C5-C6-O7 -42°; C5-C6-C8-C9 -73°, 14.79
5: C1-C2-O3-C4 -172°; C2-O3-C4-C5 -73°; O3-C4-C5-C6 93°; C4-C5-C6-O7 -6°; C5-C6-C8-C9 -85°, 23.92